Conformers, calculated (isolated molecules, atoms numbered as in the SMILES, hydrogens last, ±0.1 kcal/mol)

C[S@](=O)C[C@@H](N)N=O

conformer: shape | ΔE (kcal/mol)
1: C1-S2-C4-C5 166°; S2-C4-C5-N6 71°; C4-C5-N6-H15 -170°; C4-C5-N7-O8 -121° | 0.00
2: C1-S2-C4-C5 175°; S2-C4-C5-N6 -69°; C4-C5-N6-H15 47°; C4-C5-N7-O8 -136°; hydrogen bond N6-H···O3 2.14 Å | 0.05
3: C1-S2-C4-C5 91°; S2-C4-C5-N6 -51°; C4-C5-N6-H15 73°; C4-C5-N7-O8 -144°; hydrogen bond N6-H···O3 2.19 Å | 0.60
4: C1-S2-C4-C5 -85°; S2-C4-C5-N6 76°; C4-C5-N6-H15 -178°; C4-C5-N7-O8 -121° | 0.93
5: C1-S2-C4-C5 169°; S2-C4-C5-N6 -70°; C4-C5-N6-H15 175°; C4-C5-N7-O8 124°; hydrogen bond N6-H···O3 2.11 Å | 1.17

CSc1nc(N(O)C(=O)O[C@H](S)C(C)C)no1

1: C1-S2-C3-N4 1°; N4-C5-N6-O7 -171°; C5-N6-O7-H21 177°; C5-N6-C8-O9 -177°; N6-C8-O10-C11 -178°; hydrogen bond O7-H···O9 1.92 Å | 0.00
2: C1-S2-C3-N4 -179°; N4-C5-N6-O7 12°; C5-N6-O7-H21 173°; C5-N6-C8-O9 -172°; N6-C8-O10-C11 178°; hydrogen bond O7-H···O9 1.94 Å | 0.56
3: C1-S2-C3-N4 -179°; N4-C5-N6-O7 178°; C5-N6-O7-H21 -174°; C5-N6-C8-O9 174°; N6-C8-O10-C11 176°; hydrogen bond O7-H···O9 1.92 Å | 0.60
4: C1-S2-C3-N4 0°; N4-C5-N6-O7 9°; C5-N6-O7-H21 179°; C5-N6-C8-O9 -177°; N6-C8-O10-C11 173°; hydrogen bond O7-H···O9 1.93 Å | 0.70
5: C1-S2-C3-N4 179°; N4-C5-N6-O7 -1°; C5-N6-O7-H21 2°; C5-N6-C8-O9 176°; N6-C8-O10-C11 176°; hydrogen bond O7-H···N4 1.96 Å | 2.58

C=Cc1ccc([SiH3])o1

1: C1-C2-C3-C4 -180° | 0.00
2: C1-C2-C3-C4 -1° | 1.21

O=C(NC1CCCCCC1)N1CCCO[C@H]2CC[C@H]2C1

1: O1-C2-N3-C4 12°; C2-N3-C4-C5 -162°; O1-C2-N11-C12 6° | 0.00
2: O1-C2-N3-C4 -9°; C2-N3-C4-C5 161°; O1-C2-N11-C12 7° | 0.08
3: O1-C2-N3-C4 15°; C2-N3-C4-C5 72°; O1-C2-N11-C12 171° | 0.35
4: O1-C2-N3-C4 12°; C2-N3-C4-C5 75°; O1-C2-N11-C12 4° | 0.41
5: O1-C2-N3-C4 -11°; C2-N3-C4-C5 -64°; O1-C2-N11-C12 176° | 1.77

O=C(NC1CCCCCC1)N1CCCO[C@H]2CC[C@@H]2C1

1: O1-C2-N3-C4 -11°; C2-N3-C4-C5 162°; O1-C2-N11-C12 9° | 0.00
2: O1-C2-N3-C4 -9°; C2-N3-C4-C5 159°; O1-C2-N11-C12 12° | 0.34
3: O1-C2-N3-C4 10°; C2-N3-C4-C5 73°; O1-C2-N11-C12 -176° | 0.81
4: O1-C2-N3-C4 -13°; C2-N3-C4-C5 161°; O1-C2-N11-C12 11° | 1.18
5: O1-C2-N3-C4 9°; C2-N3-C4-C5 -71°; O1-C2-N11-C12 172° | 2.47

O=[N+]([O-])c1ccc(CC[C@H](O)Cl)cc1

1: O1-N2-C4-C5 -1°; C6-C7-C8-C9 74°; C7-C8-C9-C10 59°; C8-C9-C10-O11 -178°; C9-C10-O11-H22 177° | 0.00
2: O1-N2-C4-C5 -180°; C6-C7-C8-C9 -90°; C7-C8-C9-C10 -179°; C8-C9-C10-O11 57°; C9-C10-O11-H22 178° | 0.51
3: O1-N2-C4-C5 0°; C6-C7-C8-C9 99°; C7-C8-C9-C10 180°; C8-C9-C10-O11 -62°; C9-C10-O11-H22 178° | 0.87
4: O1-N2-C4-C5 1°; C6-C7-C8-C9 -73°; C7-C8-C9-C10 -61°; C8-C9-C10-O11 71°; C9-C10-O11-H22 -54° | 1.10
5: O1-N2-C4-C5 -180°; C6-C7-C8-C9 -111°; C7-C8-C9-C10 70°; C8-C9-C10-O11 46°; C9-C10-O11-H22 176° | 2.17